**Bonds broken and formed (calculated, gas phase, 298.15 K, bond dissociation enthalpies in kcal/mol, from a machine-learned potential, ±0.6 kcal/mol)**

OCc1cccc(C=CCC2CC2)c1 + F → OCc1cccc(F)c1 + C=CCC1CC1; broken C-C in OCc1cccc(C=CCC2CC2)c1 116.7, F-H in F 136.3; formed C-F in OCc1cccc(F)c1 126.3, C-H in C=CCC1CC1 111.1; ΔH 253.0 - 237.4 = 15.6 kcal/mol